## Effects of one substituent (computed, isolated molecules, 298.15 K, from a machine-learned potential, ±0.5 kcal/mol)

### Bond dissociation enthalpy

substituent      molecule                  product                            bond dissociation enthalpy (kcal/mol)
tert-butyl       CCN1CCC(C(C)(C)C)CC1=O    CCN1CCC(C(C)(C)C)[CH]C1=O + [H]    93.4
acetyl           CCN1CCC(C(C)=O)CC1=O      CCN1CCC(C(C)=O)[CH]C1=O + [H]      93.6
H                CCN1CCCCC1=O              CCN1CCC[CH]C1=O + [H]              93.6
methylthio       CCN1CCC(SC)CC1=O          CCN1CCC(SC)[CH]C1=O + [H]          93.9
mercapto         CCN1CCC(S)CC1=O           CCN1CCC(S)[CH]C1=O + [H]           94.0
ethyl            CCC1CCN(CC)C(=O)C1        CCC1[CH]C(=O)N(CC)CC1 + [H]        94.1
methyl           CCN1CCC(C)CC1=O           CCN1CCC(C)[CH]C1=O + [H]           94.1
aminomethyl      CCN1CCC(CN)CC1=O          CCN1CCC(CN)[CH]C1=O + [H]          94.2
chloro           CCN1CCC(Cl)CC1=O          CCN1CCC(Cl)[CH]C1=O + [H]          94.2
vinyl            C=CC1CCN(CC)C(=O)C1       C=CC1[CH]C(=O)N(CC)CC1 + [H]       94.3
benzyl           CCN1CCC(Cc2ccccc2)CC1=O   CCN1CCC(Cc2ccccc2)[CH]C1=O + [H]   94.3
dimethylamino    CCN1CCC(N(C)C)CC1=O       CCN1CCC(N(C)C)[CH]C1=O + [H]       94.4
methoxycarbonyl  CCN1CCC(C(=O)OC)CC1=O     CCN1CCC(C(=O)OC)[CH]C1=O + [H]     94.4
phenyl           CCN1CCC(c2ccccc2)CC1=O    CCN1CCC(c2ccccc2)[CH]C1=O + [H]    94.6
methylsulfonyl   CCN1CCC(S(C)(=O)=O)CC1=O  CCN1CCC(S(C)(=O)=O)[CH]C1=O + [H]  94.7
carboxy          CCN1CCC(C(=O)O)CC1=O      CCN1CCC(C(=O)O)[CH]C1=O + [H]      94.7
trifluoromethyl  CCN1CCC(C(F)(F)F)CC1=O    CCN1CCC(C(F)(F)F)[CH]C1=O + [H]    95.4
methoxy          CCN1CCC(OC)CC1=O          CCN1CCC(OC)[CH]C1=O + [H]          95.5
cyano            CCN1CCC(C#N)CC1=O         CCN1CCC(C#N)[CH]C1=O + [H]         95.9
fluoro           CCN1CCC(F)CC1=O           CCN1CCC(F)[CH]C1=O + [H]           96.1

substituent      molecule                  product                           bond dissociation enthalpy (kcal/mol)
isopropenyl      C=C(C)C1CN1C(=O)OC        C=C(C)[C]1CN1C(=O)OC + [H]        95.9
4-methoxyphenyl  COC(=O)N1CC1c1ccc(OC)cc1  COC(=O)N1C[C]1c1ccc(OC)cc1 + [H]  97.9
amino            COC(=O)N1CC1N             COC(=O)N1C[C]1N + [H]             100.3
H                COC(=O)N1CC1              COC(=O)N1[CH]C1 + [H]             103.1
carbamoyl        COC(=O)N1CC1C(N)=O        COC(=O)N1C[C]1C(N)=O + [H]        103.2
propargyl        C#CCC1CN1C(=O)OC          C#CC[C]1CN1C(=O)OC + [H]          106.6

### Loss of carbon dioxide

substituent  molecule                       product                        reaction enthalpy (kcal/mol)
nitro        O=C(O)C(C[N+](=O)[O-])c1ccco1  O=[N+]([O-])CCc1ccco1 + O=C=O  -8.9
bromo        O=C(O)C(CBr)c1ccco1            BrCCc1ccco1 + O=C=O            -8.7
hydroxy      O=C(O)C(CO)c1ccco1             OCCc1ccco1 + O=C=O             -8.6
4-pyridyl    O=C(O)C(Cc1ccncc1)c1ccco1      c1coc(CCc2ccncc2)c1 + O=C=O    -8.1
H            CC(C(=O)O)c1ccco1              CCc1ccco1 + O=C=O              -7.9
methyl       CCC(C(=O)O)c1ccco1             CCCc1ccco1 + O=C=O             -7.7